Calculated positions (Å), displacements from the relaxed shape (Å), forces (eV/Å, ±0.009) and work on the way back, half of force times distance (eV), a distorted molecule. Atoms in the order of the SMILES, hydrogens last

C[S@@](=O)[C@@H]1N[C@@H]1C(F)(F)F:

Positions:
C1 1.032 -1.293 1.412
S2 1.517 0.319 0.777
O3 2.934 0.198 0.366
C4 0.602 0.155 -0.770
N5 0.106 1.395 -1.346
C6 -0.847 0.358 -0.990
C7 -1.820 0.690 0.103
F8 -2.749 1.365 -0.332
F9 -2.346 -0.440 0.600
F10 -1.268 1.355 1.111
H11 1.297 -2.055 0.681
H12 -0.035 -1.299 1.627
H13 1.603 -1.443 2.325
H14 1.106 -0.563 -1.410
H15 0.259 1.432 -2.346
H16 -1.311 -0.233 -1.770

Displacements:
C1 0.000 0.000 0.000
S2 0.000 0.000 0.000
O3 0.000 0.000 0.000
C4 0.000 0.000 0.000
N5 0.000 0.000 0.000
C6 0.000 0.000 0.000
C7 0.000 0.000 0.000
F8 0.080 -0.058 0.038
F9 0.000 0.000 0.000
F10 0.000 0.000 0.000
H11 0.000 0.000 0.000
H12 0.000 0.000 0.000
H13 0.000 0.000 0.000
H14 0.000 0.000 0.000
H15 0.000 0.000 0.000
H16 0.000 0.000 0.000

Forces:
C1 0.015 0.001 -0.003
S2 -0.036 -0.005 -0.011
O3 0.027 -0.003 0.000
C4 -0.009 -0.064 -0.044
N5 -0.011 0.080 -0.032
C6 0.365 -0.287 0.117
C7 3.512 -2.427 1.219
F8 -4.495 3.304 -2.156
F9 0.088 -0.668 0.341
F10 0.516 0.043 0.552
H11 -0.007 0.008 0.005
H12 -0.001 0.004 -0.004
H13 -0.004 -0.002 0.002
H14 0.027 0.015 -0.003
H15 0.007 -0.003 0.013
H16 0.006 0.007 0.005

Work:
C1 0.000
S2 0.000
O3 0.000
C4 0.000
N5 0.000
C6 0.000
C7 0.000
F8 0.317
F9 0.000
F10 0.000
H11 0.000
H12 0.000
H13 0.000
H14 0.000
H15 0.000
H16 0.000

Sum of the work: 0.317 eV. Energy above the relaxed shape: 0.283 eV